**Reaction enthalpies from bond strengths, computed (gas phase, 298.15 K, bond dissociation enthalpies in kJ/mol, ±2 kJ/mol)**

COc1cccc(N(C)C)c1N + Cl -> COc1ccc(Cl)c(N(C)C)c1N + [H][H]; broken C-H in COc1cccc(N(C)C)c1N 472, Cl-H in Cl 431; formed C-Cl in COc1ccc(Cl)c(N(C)C)c1N 394, H-H in [H][H] 435; ΔH 903 - 829 = 74 kJ/mol